Conformers, calculated (isolated molecules, atoms numbered as in the SMILES, hydrogens last, ±0.1 kcal/mol):

F/C=C\C=N/[C@@H]1CO1:

| conformer | shape | ΔE (kcal/mol) |
| --- | --- | --- |
| 1 | C2-C3-C4-N5 176°; C4-N5-C6-C7 99° | 0.00 |
| 2 | C2-C3-C4-N5 -180°; C4-N5-C6-C7 -132° | 1.66 |
| 3 | C2-C3-C4-N5 46°; C4-N5-C6-C7 107° | 3.90 |
| 4 | C2-C3-C4-N5 -47°; C4-N5-C6-C7 -65° | 5.31 |

F/C=C\C=N\[C@@H]1CO1:

| conformer | shape | ΔE (kcal/mol) |
| --- | --- | --- |
| 1 | C2-C3-C4-N5 180°; C4-N5-C6-C7 77° | 0.00 |
| 2 | C2-C3-C4-N5 -179°; C4-N5-C6-C7 -151° | 1.29 |
| 3 | C2-C3-C4-N5 3°; C4-N5-C6-C7 79° | 4.04 |
| 4 | C2-C3-C4-N5 3°; C4-N5-C6-C7 -49° | 8.43 |

FC/C=C/C=N/Br:

| conformer | shape | ΔE (kcal/mol) |
| --- | --- | --- |
| 1 | F1-C2-C3-C4 0°; C3-C4-C5-N6 180° | 0.00 |
| 2 | F1-C2-C3-C4 0°; C3-C4-C5-N6 1° | 2.30 |
| 3 | F1-C2-C3-C4 -124°; C3-C4-C5-N6 23° | 3.26 |

FC/C=C/C=N\Br:

| conformer | shape | ΔE (kcal/mol) |
| --- | --- | --- |
| 1 | F1-C2-C3-C4 0°; C3-C4-C5-N6 -180° | 0.00 |
| 2 | F1-C2-C3-C4 1°; C3-C4-C5-N6 37° | 4.16 |
| 3 | F1-C2-C3-C4 -123°; C3-C4-C5-N6 43° | 5.20 |

FC/C=C\C=N/Br:

| conformer | shape | ΔE (kcal/mol) |
| --- | --- | --- |
| 1 | F1-C2-C3-C4 137°; C3-C4-C5-N6 174° | 0.00 |
| 2 | F1-C2-C3-C4 134°; C3-C4-C5-N6 62° | 2.24 |
| 3 | F1-C2-C3-C4 134°; C3-C4-C5-N6 -69° | 3.64 |

FC/C=C\C=N/C1CC1:

| conformer | shape | ΔE (kcal/mol) |
| --- | --- | --- |
| 1 | F1-C2-C3-C4 -137°; C3-C4-C5-N6 -176°; C5-N6-C7-C8 -146° | 0.00 |
| 2 | F1-C2-C3-C4 -121°; C3-C4-C5-N6 58°; C5-N6-C7-C8 155° | 0.73 |
| 3 | F1-C2-C3-C4 -2°; C3-C4-C5-N6 175°; C5-N6-C7-C8 146° | 1.10 |
| 4 | F1-C2-C3-C4 -10°; C3-C4-C5-N6 -178°; C5-N6-C7-C8 143° | 1.13 |